# Conformers, calculated (gas phase, atoms numbered as in the SMILES, hydrogens last, from a machine-learned potential, ±0.4 kJ/mol)

## OCC/C=C/C=C\CCl

| conformer | shape | ΔE (kJ/mol) |
| --- | --- | --- |
| 1 | H10-O1-C2-C3 -54°; O1-C2-C3-C4 65°; C2-C3-C4-C5 -105°; C4-C5-C6-C7 180°; C6-C7-C8-Cl9 111° | 0.00 |
| 2 | H10-O1-C2-C3 176°; O1-C2-C3-C4 -63°; C2-C3-C4-C5 -122°; C4-C5-C6-C7 178°; C6-C7-C8-Cl9 114° | 4.00 |
| 3 | H10-O1-C2-C3 176°; O1-C2-C3-C4 -63°; C2-C3-C4-C5 -121°; C4-C5-C6-C7 -179°; C6-C7-C8-Cl9 -115° | 4.33 |
| 4 | H10-O1-C2-C3 177°; O1-C2-C3-C4 175°; C2-C3-C4-C5 116°; C4-C5-C6-C7 -179°; C6-C7-C8-Cl9 -112° | 5.04 |
| 5 | H10-O1-C2-C3 -66°; O1-C2-C3-C4 -174°; C2-C3-C4-C5 -116°; C4-C5-C6-C7 177°; C6-C7-C8-Cl9 114° | 5.65 |

## CC(=O)Nc1cc2cccc(S)c2[nH]1

| conformer | shape | ΔE (kJ/mol) |
| --- | --- | --- |
| 1 | C1-C2-N4-C5 -180°; C2-N4-C5-C6 180°; C10-C11-S12-H23 117°; hydrogen bond N14-H···O3 2.04 Å | 0.00 |
| 2 | C1-C2-N4-C5 -177°; C2-N4-C5-C6 1°; C10-C11-S12-H23 98° | 19.09 |
| 3 | C1-C2-N4-C5 2°; C2-N4-C5-C6 4°; C10-C11-S12-H23 -97° | 25.40 |

## C=C(/C=C/S)C(F)F

| conformer | shape | ΔE (kJ/mol) |
| --- | --- | --- |
| 1 | C1-C2-C3-C4 -180°; C3-C4-S5-H13 1°; C1-C2-C6-F7 121° | 0.00 |
| 2 | C1-C2-C3-C4 180°; C3-C4-S5-H13 -178°; C1-C2-C6-F7 121° | 0.52 |
| 3 | C1-C2-C3-C4 33°; C3-C4-S5-H13 4°; C1-C2-C6-F7 122° | 6.18 |
| 4 | C1-C2-C3-C4 30°; C3-C4-S5-H13 -159°; C1-C2-C6-F7 120° | 7.14 |
| 5 | C1-C2-C3-C4 35°; C3-C4-S5-H13 5°; C1-C2-C6-F7 -120° | 10.87 |

## OB(O)c1ccc(/C=C/[C@@H]2CCCC[C@H](B(O)O)OC2)cc1

| conformer | shape | ΔE (kJ/mol) |
| --- | --- | --- |
| 1 | H23-O1-B2-O3 0°; O1-B2-O3-H24 0°; O1-B2-C4-C5 0°; C6-C7-C8-C9 9°; C8-C9-C10-C11 -126°; hydrogen bond O17-H···O19 2.23 Å | 0.00 |
| 2 | H23-O1-B2-O3 0°; O1-B2-O3-H24 0°; O1-B2-C4-C5 -180°; C6-C7-C8-C9 -172°; C8-C9-C10-C11 5°; hydrogen bond O18-H···O19 2.09 Å | 1.56 |
| 3 | H23-O1-B2-O3 0°; O1-B2-O3-H24 0°; O1-B2-C4-C5 1°; C6-C7-C8-C9 -16°; C8-C9-C10-C11 114°; hydrogen bond O18-H···O19 2.07 Å | 3.50 |
| 4 | H23-O1-B2-O3 0°; O1-B2-O3-H24 0°; O1-B2-C4-C5 1°; C6-C7-C8-C9 -161°; C8-C9-C10-C11 -119° | 20.11 |
| 5 | H23-O1-B2-O3 0°; O1-B2-O3-H24 0°; O1-B2-C4-C5 180°; C6-C7-C8-C9 2°; C8-C9-C10-C11 -122° | 20.41 |

## OB(O)c1ccc(/C=C\[C@@H]2CCCC[C@@H](B(O)O)OC2)cc1

| conformer | shape | ΔE (kJ/mol) |
| --- | --- | --- |
| 1 | H23-O1-B2-O3 0°; O1-B2-O3-H24 0°; O1-B2-C4-C5 -1°; C6-C7-C8-C9 43°; C8-C9-C10-C11 -111°; hydrogen bond O17-H···O19 2.09 Å | 0.00 |
| 2 | H23-O1-B2-O3 0°; O1-B2-O3-H24 0°; O1-B2-C4-C5 -179°; C6-C7-C8-C9 -139°; C8-C9-C10-C11 -113°; hydrogen bond O18-H···O19 2.08 Å | 6.36 |
| 3 | H23-O1-B2-O3 179°; O1-B2-O3-H24 0°; O1-B2-C4-C5 179°; C6-C7-C8-C9 138°; C8-C9-C10-C11 -127°; hydrogen bond O18-H···O19 2.25 Å | 18.49 |
| 4 | H23-O1-B2-O3 1°; O1-B2-O3-H24 0°; O1-B2-C4-C5 1°; C6-C7-C8-C9 -69°; C8-C9-C10-C11 93°; hydrogen bond O17-H···O19 2.08 Å | 20.72 |

## OB(O)c1ccc(/C=C\[C@@H]2CCCC[C@H](B(O)O)OC2)cc1

| conformer | shape | ΔE (kJ/mol) |
| --- | --- | --- |
| 1 | H23-O1-B2-O3 0°; O1-B2-O3-H24 -178°; O1-B2-C4-C5 -173°; C6-C7-C8-C9 -47°; C8-C9-C10-C11 -124°; hydrogen bond O18-H···O19 2.10 Å | 0.00 |
| 2 | H23-O1-B2-O3 179°; O1-B2-O3-H24 0°; O1-B2-C4-C5 -4°; C6-C7-C8-C9 138°; C8-C9-C10-C11 -127°; hydrogen bond O17-H···O19 2.07 Å | 12.77 |
| 3 | H23-O1-B2-O3 175°; O1-B2-O3-H24 175°; O1-B2-C4-C5 -28°; C6-C7-C8-C9 128°; C8-C9-C10-C11 -69°; hydrogen bond O18-H···O19 2.08 Å | 30.76 |
| 4 | H23-O1-B2-O3 1°; O1-B2-O3-H24 8°; O1-B2-C4-C5 30°; C6-C7-C8-C9 112°; C8-C9-C10-C11 94°; hydrogen bond O17-H···O3 2.09 Å | 58.66 |